Reaction energies, computed (isolated molecules, 298.15 K, from a machine-learned potential, ±0.6 kcal/mol):

reaction	type	reaction enthalpy (kcal/mol)
NC1CCCC1F + chlorine, ClCl ⇌ NC1C(F)CCC1Cl + hydrogen chloride, Cl	chlorination of a saturated carbon	-31.6
NC1CCCC1F + chlorine, ClCl ⇌ NC1CCCC1(F)Cl + hydrogen chloride, Cl	chlorination of a saturated carbon	-33.4
NC1CCCC1N + chlorine, ClCl ⇌ NC1CCCC1(N)Cl + hydrogen chloride, Cl	chlorination of a saturated carbon	-39.1
NC1CCCC1N + chlorine, ClCl ⇌ NC1CCC(Cl)C1N + hydrogen chloride, Cl	chlorination of a saturated carbon	-32.5
NC1CCCC1O ⇌ NC1=CCCC1 + water, O	loss of water	6.1
NC1CCCC1O + chlorine, ClCl ⇌ NC1CC(Cl)CC1O + hydrogen chloride, Cl	chlorination of a saturated carbon	-29.8
NC1CCCC1O + chlorine, ClCl ⇌ NC1CCCC1(O)Cl + hydrogen chloride, Cl	chlorination of a saturated carbon	-37.0
NC1CCCC1O ⇌ NC1CCCC1=O + hydrogen, [H][H]	loss of hydrogen from the alcohol	14.5
NC1CCCC1S + chlorine, ClCl ⇌ NC1C(S)CCC1Cl + hydrogen chloride, Cl	chlorination of a saturated carbon	-31.5
NC1CCCC1S + chlorine, ClCl ⇌ NC1CC(Cl)CC1S + hydrogen chloride, Cl	chlorination of a saturated carbon	-30.8
NC1CCCC1[N+](=O)[O-] + chlorine, ClCl ⇌ NC1CC(Cl)CC1[N+](=O)[O-] + hydrogen chloride, Cl	chlorination of a saturated carbon	-31.2
NC1CCCC1[N+](=O)[O-] + chlorine, ClCl ⇌ NC1CCC(Cl)C1[N+](=O)[O-] + hydrogen chloride, Cl	chlorination of a saturated carbon	-28.7
NC1CCCC1[N+](=O)[O-] + 3 hydrogen, [H][H] ⇌ NC1CCCC1N + 2 water, O	reduction of the nitro group with hydrogen	-102.4
NC1CCCC1c1ccccc1 + chlorine, ClCl ⇌ NC1CCCC1c1cccc(Cl)c1 + hydrogen chloride, Cl	chlorination of the aromatic ring	-29.8
NC1CCCC1c1ccccc1 + chlorine, ClCl ⇌ NC1CC(Cl)CC1c1ccccc1 + hydrogen chloride, Cl	chlorination of a saturated carbon	-31.8
NC1CCCC1c1ccccc1 + nitric acid, O[N+](=O)[O-] ⇌ NC1CCCC1c1ccccc1[N+](=O)[O-] + water, O	nitration of the aromatic ring with nitric acid	-27.3
NC1CCCC1c1ccccc1 + chlorine, ClCl ⇌ NC1CCCC1(Cl)c1ccccc1 + hydrogen chloride, Cl	chlorination of a saturated carbon	-31.7
NCC1CCCC1C(=O)OO + chlorine, ClCl ⇌ NC(Cl)C1CCCC1C(=O)OO + hydrogen chloride, Cl	chlorination of a saturated carbon	-35.2
NCC1CCCC1C(=O)OO + methane, C ⇌ CC1CCCC1C(=O)OO + methylamine, CN	exchange of groups with methane	5.5
NCC1CCCC1C(=O)OO + methane, C ⇌ CC1CCCC1CN + performic acid, O=COO	exchange of groups with methane	12.7
NCC1CCCC1C(=O)OO + dimethyl sulfide, CSC ⇌ NCC1CCCC1C(=O)O + dimethyl sulfoxide, CS(C)=O	oxidation of dimethyl sulfide by the hydroperoxide	-49.0
NCC1CCCC1C1CC1 + chlorine, ClCl ⇌ NCC1CC(Cl)CC1C1CC1 + hydrogen chloride, Cl	chlorination of a saturated carbon	-32.4
NCC1CCCC1C1CC1 + hydrogen, [H][H] ⇌ CC(C)C1CCCC1CN	opening of the three-membered ring with hydrogen	-37.2
NCC1CCCC1C1CC1 + hydrogen, [H][H] ⇌ CCCC1CCCC1CN	opening of the three-membered ring with hydrogen	-35.5
NCC1CCCC1C1CC1 + methane, C ⇌ CC1CCCC1C1CC1 + methylamine, CN	exchange of groups with methane	4.5
NCC1CCCC1C=O + methylamine, CN ⇌ CN=CC1CCCC1CN + water, O	imine formation with methylamine	-3.8
NCC1CCCC1C=O + water, O ⇌ NCC1CCCC1C(O)O	hydration of the carbonyl group	-10.4
NCC1CCCC1C=O + methanol, CO ⇌ COC(O)C1CCCC1CN	addition of methanol to the carbonyl group	-11.7
NCC1CCCC1C=O + hydrogen, [H][H] ⇌ NCC1CCCC1CO	hydrogenation of the C=O bond	-19.3
NCC1CCCC1CN + methane, C ⇌ CC1CCCC1CN + methylamine, CN	exchange of groups with methane	4.8
NCC1CCCC1CN + chlorine, ClCl ⇌ NCC1CCC(Cl)C1CN + hydrogen chloride, Cl	chlorination of a saturated carbon	-32.6
NCC1CCCC1CN + chlorine, ClCl ⇌ NCC1CCCC1(Cl)CN + hydrogen chloride, Cl	chlorination of a saturated carbon	-34.7
NCC1CCCC1Cc1ccccc1 + chlorine, ClCl ⇌ NCC1CCCC1Cc1cccc(Cl)c1 + hydrogen chloride, Cl	chlorination of the aromatic ring	-29.8
NCC1CCCC1Cc1ccccc1 + methane, C ⇌ CC1CCCC1Cc1ccccc1 + methylamine, CN	exchange of groups with methane	5.1
NCC1CCCC1Cc1ccccc1 + nitric acid, O[N+](=O)[O-] ⇌ NCC1CCCC1Cc1ccc([N+](=O)[O-])cc1 + water, O	nitration of the aromatic ring with nitric acid	-30.7
NCC1CCCC1Cc1ccccc1 + methane, C ⇌ CC1CCCC1CN + toluene, Cc1ccccc1	exchange of groups with methane	4.0
NCC1CCCC1F + methane, C ⇌ CC1CCCC1F + methylamine, CN	exchange of groups with methane	4.7
NCC1CCCC1F + chlorine, ClCl ⇌ NCC1C(F)CCC1Cl + hydrogen chloride, Cl	chlorination of a saturated carbon	-30.8
NCC1CCCC1F + chlorine, ClCl ⇌ NC(Cl)C1CCCC1F + hydrogen chloride, Cl	chlorination of a saturated carbon	-36.1